# Calculated proton affinities (isolated molecules, 298.15 K, ±0.02 eV)

## CC(=O)C=NOC(=O)CC=O

ion formed: atom; proton affinity (eV)
CC(=O)C=[NH+]OC(=O)CC=O: N; 8.711
CC(=O)C=NOC(=[OH+])CC=O: O; 8.672
CC(=[OH+])C=NOC(=O)CC=O: O; 8.595

## CC(=O)Oc1cccc(C(=O)CCO)c1

CC(=O)Oc1cccc(C(=[OH+])CCO)c1: O; 8.950
CC(=[OH+])Oc1cccc(C(=O)CCO)c1: O; 8.771
CC(=O)[OH+]c1cccc(C(=O)CCO)c1: O; 7.806

## CN(C)C1CCO1

C[NH+](C)C1CCO1: N; 9.808

## CC(=O)NCOC(=O)C(O)C1CC1

CC(=[OH+])NCOC(=O)C(O)C1CC1: O; 9.246

## O=C(O)C(Br)C(=O)O

O=C(O)C(Br)C(O)=[OH+]: O; 8.458

## CC(C)CC(N)CCl

CC(C)CC([NH3+])CCl: N; 9.513

## FC(F)(F)c1cc(C(F)(F)F)on1

FC(F)(F)c1cc(C(F)(F)F)o[nH+]1: N; 7.946

## CC(C)CC=CCCO

CC(C)CC=CCC[OH2+]: O; 8.514